## Geometry (calculated, isolated molecules, Å, at the energy minimum)

43
C14H22N4OS2
C 2.432 -2.454 2.427
S -0.253 2.163 -2.746
H -2.237 -4.195 -0.356
N 0.356 0.972 -0.261
H -1.085 0.133 0.949
H -0.580 2.776 0.357
C 2.031 0.097 2.220
C -1.495 -3.485 -0.709
N 3.553 -1.708 2.322
H 0.912 0.174 -2.094
H 0.108 -1.378 -1.050
C -1.784 -1.190 -2.053
H -1.941 -0.838 -4.140
H -2.487 1.266 -2.638
H -2.486 -1.936 0.417
C -0.916 0.270 -0.118
C 3.347 -0.420 2.217
C -1.351 -0.441 -3.311
H -0.310 -0.663 -3.554
H -1.741 0.890 -0.501
H -0.867 -2.320 1.015
C 0.358 2.217 0.488
H -2.787 -0.840 -1.789
H 1.164 2.849 0.110
C 0.774 1.144 -1.626
C -1.470 -2.204 0.115
N 0.982 -0.687 2.336
H 0.833 3.145 3.779
H -0.129 1.325 2.403
C 0.603 2.005 1.972
H -0.341 3.811 2.638
C -0.920 -1.106 -0.793
H -0.519 -3.968 -0.711
H 2.556 -3.523 2.512
N 1.193 -2.012 2.440
S -1.900 -2.976 -2.416
H 1.392 3.974 2.320
H 4.194 0.248 2.128
H 1.736 1.654 -1.636
O 1.917 1.423 2.132
C 0.624 3.315 2.725
H -1.849 1.426 -4.263
C -1.616 1.067 -3.261
SMILES: C[C@@H](CN1CSCC[C@H]2SCC[C@@H]2C1)Oc1cncnn1

43
C14H22N4OS2
C 0.519 1.809 -5.275
H 3.351 2.489 -3.850
C 1.618 0.583 -0.759
H -2.117 0.359 0.874
H 3.265 -0.754 -0.400
N -0.154 1.172 -4.341
H 0.548 -1.561 2.138
C -1.570 -3.648 0.273
C 2.347 2.119 -4.011
C -0.935 0.049 3.722
H 0.200 2.568 2.257
C -1.172 0.150 0.370
C -1.345 -1.295 3.104
H -1.258 -2.045 3.891
O 2.312 1.271 -1.828
C 1.660 1.438 -2.982
N 0.437 0.983 -3.146
H 2.221 -0.456 1.001
C -0.652 2.066 1.799
H -1.229 2.818 1.239
H -2.399 -4.343 0.378
C 2.687 -0.000 0.130
C -0.495 -1.799 1.932
N -0.130 1.001 0.956
C -0.863 -1.333 0.514
H 0.011 1.944 -6.217
H 3.361 0.786 0.469
H 0.141 0.210 3.644
H -1.312 0.387 -0.691
H 0.153 2.148 -0.802
H -0.003 -1.585 -0.113
S -0.607 -3.628 1.823
C -2.020 -2.212 0.056
H -1.187 0.038 4.781
H -2.276 -2.029 -0.989
C 0.739 1.601 -0.049
H -0.929 -3.983 -0.541
H -2.402 -1.270 2.829
H -2.905 -1.999 0.660
S -1.784 1.517 3.089
N 1.771 2.309 -5.171
H 1.007 -0.195 -1.210
H 1.396 2.319 0.447
SMILES: C[C@@H](CN1CSCC[C@H]2SCC[C@H]2C1)Oc1cncnn1

37
C10H21BO4Si
H 0.817 1.908 -3.060
C -0.181 0.104 -0.496
H 2.425 -1.839 -0.389
H 1.727 -2.139 -1.977
O 0.015 -1.285 1.689
C -2.644 -0.204 1.168
H -1.994 -1.642 -2.722
O -0.969 -2.348 -0.695
H -0.273 2.325 -0.802
H -2.835 -0.219 0.097
H -0.587 -2.379 0.192
H -2.613 -1.231 1.528
H -0.417 1.245 3.320
C -0.080 -0.043 1.013
C -0.388 -0.940 3.047
H 0.719 0.611 1.389
O -1.582 -0.843 -2.384
H -3.481 0.308 1.642
H 3.500 1.646 -0.927
H -1.983 0.469 3.630
C 1.274 0.916 -3.071
C -1.094 0.454 3.004
H 2.092 2.376 -0.161
H -1.778 1.477 -1.179
H 0.626 0.260 -3.653
Si 1.513 0.254 -1.343
C -1.372 0.559 1.513
H 0.501 -0.919 3.677
H 2.894 0.996 0.592
B -0.957 -1.078 -1.190
C 2.318 -1.430 -1.396
H -1.050 -1.729 3.395
C 2.591 1.427 -0.363
H 2.232 0.998 -3.587
C -0.919 1.498 -0.507
O -1.356 1.808 0.848
H 3.311 -1.373 -1.844
SMILES: C[C@@]12CCO[C@H]1[C@](B(O)O)([Si](C)(C)C)CO2

13
C3H4FN3O2
N 2.795 -0.513 -0.023
F -1.919 2.155 0.359
H 0.106 -2.030 0.592
N 3.634 0.242 -0.097
C -0.050 -0.060 -0.204
H -1.830 1.193 -1.383
H 0.779 -0.766 1.611
N 1.986 -1.451 -0.002
O -1.345 -0.017 0.206
H -3.154 0.707 -0.241
C -2.120 1.011 -0.353
O 0.423 0.648 -1.043
C 0.695 -1.118 0.578
SMILES: [N-]=[N+]=NCC(=O)OCF